## Calculated bond strengths (gas phase, 298.15 K, machine-learned potential, ±0.5 kcal/mol)

### CC(=O)CCNC(=O)C(N)c1ccco1

bond: radicals formed | bond dissociation enthalpy (kcal/mol)
- C-C: [CH3] + NC(C(=O)NCC[C]=O)c1ccco1 | 86.2
- C-C: C[C]=O + [CH2]CNC(=O)C(N)c1ccco1 | 86.9
- C-C: [CH2]C(C)=O + [CH2]NC(=O)C(N)c1ccco1 | 79.8
- C-N: [CH2]CC(C)=O + [NH]C(=O)C(N)c1ccco1 | 100.2
- C-N: CC(=O)CC[NH] + NC([C]=O)c1ccco1 | 101.8
- C-C: CC(=O)CCN[C]=O + N[CH]c1ccco1 | 68.5
- C-N: CC(=O)CCNC(=O)[CH]c1ccco1 + [NH2] | 68.7
- C-C: CC(=O)CCNC(=O)[CH]N + [c]1ccco1 | 94.1
- C-H: [CH2]C(=O)CCNC(=O)C(N)c1ccco1 + [H] | 96.6
- C-H: CC(=O)[CH]CNC(=O)C(N)c1ccco1 + [H] | 94.9
- C-H: CC(=O)C[CH]NC(=O)C(N)c1ccco1 + [H] | 95.3
- N-H: CC(=O)CC[N]C(=O)C(N)c1ccco1 + [H] | 111.4
- C-H: CC(=O)CCNC(=O)[C](N)c1ccco1 + [H] | 73.2
- N-H: CC(=O)CCNC(=O)C([NH])c1ccco1 + [H] | 100.8
- C-H: CC(=O)CCNC(=O)C(N)c1[c]cco1 + [H] | 120.9
- C-H: CC(=O)CCNC(=O)C(N)c1c[c]co1 + [H] | 119.7
- C-H: CC(=O)CCNC(=O)C(N)c1cc[c]o1 + [H] | 120.2

### C=CC1CNCCO1

- C-C: [CH]=C + [CH]1CNCCO1 | 99.2
- C-H: [CH]=CC1CNCCO1 + [H] | 111.5
- C-H: C=[C]C1CNCCO1 + [H] | 109.5
- C-H: C=C[C]1CNCCO1 + [H] | 83.0
- C-H: C=CC1[CH]NCCO1 + [H] | 93.3
- N-H: C=CC1C[N]CCO1 + [H] | 94.7
- C-H: C=CC1CN[CH]CO1 + [H] | 93.0
- C-H: C=CC1CNC[CH]O1 + [H] | 97.2

### CSC1CC(C#N)OC1=O

- C-S: [CH3] + N#CC1CC([S])C(=O)O1 | 77.1
- C-S: C[S] + N#CC1C[CH]C(=O)O1 | 68.1
- C-C: CSC1C[CH]OC1=O + [C]#N | 112.9
- C-H: [CH2]SC1CC(C#N)OC1=O + [H] | 95.6
- C-H: CS[C]1CC(C#N)OC1=O + [H] | 85.0
- C-H: CSC1[CH]C(C#N)OC1=O + [H] | 100.4
- C-H: CSC1C[C](C#N)OC1=O + [H] | 89.0

### O=C(O)CC1CN1

- C-O: O=[C]CC1CN1 + [OH] | 109.9
- C-C: O=[C]O + [CH2]C1CN1 | 90.3
- C-C: [CH2]C(=O)O + [CH]1CN1 | 93.2
- O-H: [O]C(=O)CC1CN1 + [H] | 110.2
- C-H: O=C(O)[CH]C1CN1 + [H] | 91.0
- C-H: O=C(O)C[C]1CN1 + [H] | 103.6
- C-H: O=C(O)CC1[CH]N1 + [H] | 105.0
- N-H: O=C(O)CC1C[N]1 + [H] | 95.7

### C=CC1CCC(C(N)=O)CC1

- C-C: [CH]=C + NC(=O)C1CC[CH]CC1 | 100.1
- C-C: C=CC1CC[CH]CC1 + N[C]=O | 86.4
- C-N: C=CC1CCC([C]=O)CC1 + [NH2] | 98.3
- C-H: [CH]=CC1CCC(C(N)=O)CC1 + [H] | 111.4
- C-H: C=[C]C1CCC(C(N)=O)CC1 + [H] | 107.9
- C-H: C=C[C]1CCC(C(N)=O)CC1 + [H] | 84.1
- C-H: C=CC1[CH]CC(C(N)=O)CC1 + [H] | 99.3
- C-H: C=CC1C[CH]C(C(N)=O)CC1 + [H] | 99.8
- C-H: C=CC1CC[C](C(N)=O)CC1 + [H] | 92.5
- N-H: C=CC1CCC(C([NH])=O)CC1 + [H] | 111.7

### C=CC(NC(C)=O)OC#N

- C-C: [CH]=C + CC(=O)N[CH]OC#N | 101.7
- C-N: C=C[CH]OC#N + CC([NH])=O | 85.9
- C-N: C=CC([NH])OC#N + C[C]=O | 98.3
- C-C: C=CC(N[C]=O)OC#N + [CH3] | 90.8
- C-O: C=C[CH]NC(C)=O + N#C[O] | 50.3
- C-O: C=CC([O])NC(C)=O + [C]#N | 110.6
- C-H: [CH]=CC(NC(C)=O)OC#N + [H] | 111.4
- C-H: C=[C]C(NC(C)=O)OC#N + [H] | 111.1
- C-H: C=C[C](NC(C)=O)OC#N + [H] | 88.8
- N-H: C=CC([N]C(C)=O)OC#N + [H] | 111.2
- C-H: [CH2]C(=O)NC(C=C)OC#N + [H] | 98.7

### CC(C)(CCCO)c1ccc(N)nc1

- C-C: [CH3] + C[C](CCCO)c1ccc(N)nc1 | 75.4
- C-C: C[C](C)c1ccc(N)nc1 + [CH2]CCO | 75.7
- C-C: [CH2]C(C)(C)c1ccc(N)nc1 + [CH2]CO | 90.5
- C-C: [CH2]CC(C)(C)c1ccc(N)nc1 + [CH2]O | 86.3
- C-O: [CH2]CCC(C)(C)c1ccc(N)nc1 + [OH] | 94.5
- C-C: C[C](C)CCCO + Nc1cc[c]cn1 | 100.7
- C-N: CC(C)(CCCO)c1cc[c]nc1 + [NH2] | 104.7
- C-H: [CH2]C(C)(CCCO)c1ccc(N)nc1 + [H] | 102.3
- C-H: CC(C)([CH]CCO)c1ccc(N)nc1 + [H] | 98.4
- C-H: CC(C)(C[CH]CO)c1ccc(N)nc1 + [H] | 98.1
- C-H: CC(C)(CC[CH]O)c1ccc(N)nc1 + [H] | 95.3
- O-H: CC(C)(CCC[O])c1ccc(N)nc1 + [H] | 104.8
- C-H: CC(C)(CCCO)c1[c]cc(N)nc1 + [H] | 111.1
- C-H: CC(C)(CCCO)c1c[c]c(N)nc1 + [H] | 112.4
- N-H: CC(C)(CCCO)c1ccc([NH])nc1 + [H] | 94.2
- C-H: CC(C)(CCCO)c1[c]nc(N)cc1 + [H] | 106.2

### COC1C=C(F)C1

- C-O: [CH3] + [O]C1C=C(F)C1 | 83.4
- C-O: C[O] + FC1=C[CH]C1 | 81.8
- C-F: COC1C=[C]C1 + [F] | 128.0
- C-H: [CH2]OC1C=C(F)C1 + [H] | 96.4
- C-H: CO[C]1C=C(F)C1 + [H] | 91.3
- C-H: COC1[C]=C(F)C1 + [H] | 115.4
- C-H: COC1[CH]C(F)=C1 + [H] | 92.5